## Molecules in contact (computed, isolated molecules, best geometry found, against the relaxed molecules far apart, ±0.4 kJ/mol)

pair	binding energy (kJ/mol)
[H][H] (hydrogen) with N#N (nitrogen)	1
NCC[SiH2]O with C1CCOC1 (tetrahydrofuran)	19
O=c1cccc[nH]1 (2-pyridone) with NN (hydrazine)	53